**Molecules in contact, calculated (isolated molecules, best geometry found, against the relaxed molecules far apart, ±0.004 eV)**

pair: binding energy (eV), closest contact
N-methylacetamide (CNC(C)=O) with bromine (BrBr): 0.279, O···Br 2.65 Å

14
CNC(C)=O and BrBr, binding energy 0.279 eV
C 0.4841 -1.2576 1.0732
N -0.6934 -0.5922 0.5522
C -0.6054 0.5500 -0.1587
C -1.9048 1.1489 -0.6300
O 0.4678 1.0871 -0.4060
H 1.1291 -0.5305 1.5605
H 0.1714 -2.0049 1.7960
H 1.0538 -1.7379 0.2798
H -1.5970 -0.9990 0.6993
H -1.8927 1.1887 -1.7167
H -1.9651 2.1696 -0.2607
H -2.7787 0.5925 -0.2989
Br 2.9804 0.4463 -0.9635
Br 5.1505 -0.0610 -1.5266